Computed bond lengths and angles (isolated molecules, atoms numbered as in the SMILES, hydrogens last)

C/N=C(\CC(C)(C)C)C(F)(F)F

bond,length (Å)
C1-N2,1.446
N2=C3,1.268
C3-C4,1.508
C4-C5,1.547
C5-C6,1.527
C5-C7,1.526
C5-C8,1.527
C3-C9,1.531
C9-F10,1.341
C9-F11,1.337
C9-F12,1.330

angle,value (degrees)
C1-N2-C3,122.1
N2-C3-C4,129.6
N2-C3-C9,112.0
C4-C3-C9,118.4
C3-C4-C5,116.0
C4-C5-C6,107.0
C4-C5-C7,110.7
C4-C5-C8,111.5
C6-C5-C7,109.3
C6-C5-C8,109.1
C7-C5-C8,109.2
C3-C9-F10,112.0
C3-C9-F11,111.5
C3-C9-F12,111.5

C/N=C(\CC(C)(C)C)N(C)C

bond,length (Å)
C1-N2,1.443
N2=C3,1.280
C3-C4,1.513
C4-C5,1.547
C5-C6,1.528
C5-C7,1.527
C5-C8,1.527
C3-N9,1.396
N9-C10,1.453
N9-C11,1.452

angle,value (degrees)
C1-N2-C3,122.7
N2-C3-C4,126.2
N2-C3-N9,117.0
C4-C3-N9,116.7
C3-C4-C5,115.6
C4-C5-C6,107.4
C4-C5-C7,110.6
C4-C5-C8,111.6
C6-C5-C7,109.2
C6-C5-C8,108.7
C7-C5-C8,109.2
C3-N9-C10,119.2
C3-N9-C11,115.4
C10-N9-C11,112.5

C/N=C(\CC(C)(C)C)c1ccc(C(F)(F)F)cc1

bond,length (Å)
C1-N2,1.446
N2=C3,1.278
C3-C4,1.512
C4-C5,1.547
C5-C6,1.528
C5-C7,1.527
C5-C8,1.527
C3-C9,1.496
C9:C10,1.394
C10:C11,1.391
C11:C12,1.387
C12-C13,1.499
C13-F14,1.337
C13-F15,1.342
C13-F16,1.339
C12:C17,1.393
C17:C18,1.384
C18:C9,1.399

angle,value (degrees)
C1-N2-C3,122.4
N2-C3-C4,126.8
N2-C3-C9,115.1
C4-C3-C9,118.1
C3-C4-C5,115.0
C4-C5-C6,111.5
C4-C5-C7,107.3
C4-C5-C8,110.7
C6-C5-C7,109.0
C6-C5-C8,109.1
C7-C5-C8,109.2
C3-C9-C10,122.4
C3-C9-C18,119.0
C10-C9-C18,118.7

C/N=C(\CC(C)(C)C)c1ccccc1

bond,length (Å)
C1-N2,1.446
N2=C3,1.279
C3-C4,1.513
C4-C5,1.547
C5-C6,1.527
C5-C7,1.528
C5-C8,1.527
C3-C9,1.495
C9:C10,1.398
C10:C11,1.387
C11:C12,1.393
C12:C13,1.389
C13:C14,1.392
C14:C9,1.396

angle,value (degrees)
C1-N2-C3,122.5
N2-C3-C4,126.4
N2-C3-C9,115.4
C4-C3-C9,118.1
C3-C4-C5,115.2
C4-C5-C6,107.3
C4-C5-C7,111.5
C4-C5-C8,110.8
C6-C5-C7,108.9
C6-C5-C8,109.1
C7-C5-C8,109.1
C3-C9-C10,119.0
C3-C9-C14,122.4
C10-C9-C14,118.5